**Proton affinities of CC#CCC(N)=S (computed, gas phase, 298.15 K, from a machine-learned potential, ±0.4 kcal/mol)**

| ion formed | atom | proton affinity (kcal/mol) |
| --- | --- | --- |
| CC#CCC(N)=[SH+] | S | 213.4 |